# Calculated heats of reaction (gas phase, 298.15 K, ±0.02 eV)

reaction	ΔH (eV)	Gibbs energy of reaction (eV)	log10 K
CS(=O)(=O)CC=S + chlorine (ClCl) → CS(=O)(=O)C(Cl)C=S + hydrogen chloride (Cl)	-0.997	-0.962	16.3
CS(=O)(=O)CC=S + chlorine (ClCl) → O=S(=O)(CCl)CC=S + hydrogen chloride (Cl)	-0.970	-0.936	15.8
CS(=O)(=O)CC=S + methane (C) → C=S + CCS(C)(=O)=O	0.255	0.204	-3.4
CS(=O)(=O)CC=S + methane (C) → CC=S + dimethyl sulfone (CS(C)(=O)=O)	0.035	-0.030	0.5